Vibrations of Cc1cnc(C(N)=O)o1, C5H6N2O2, calculated (isolated molecules, harmonic)

Harmonic vibrations (cm^-1): 60, 136, 152, 166, 238, 280, 320, 396, 527, 574, 640, 643, 674, 710, 796, 847, 974, 992, 1033, 1071, 1102, 1151, 1238, 1260, 1326, 1422, 1440, 1485, 1502, 1572, 1616, 1648, 1783, 3054, 3124, 3150, 3275, 3604, 3750
Zero-point energy: 3.083 eV
Entropy at 298.15 K (vibrations below 60 cm^-1 counted as 60): 379.7 J/(mol K)
Rotational constants (GHz): 4.205, 1.132, 0.897